Effects of one substituent, calculated (isolated molecules, 298.15 K, machine-learned potential, ±0.6 kcal/mol)

**Bond dissociation enthalpy**

{"substituent": "isopropyl", "molecule": "CC(C)C(F)NC(=O)c1ccccc1", "product": "CC(C)C(F)N[C]=O + [c]1ccccc1", "bond_dissociation_enthalpy_kcal_per_mol": 101.5}
{"substituent": "hydroxymethyl", "molecule": "O=C(NC(F)CO)c1ccccc1", "product": "O=[C]NC(F)CO + [c]1ccccc1", "bond_dissociation_enthalpy_kcal_per_mol": 101.7}
{"substituent": "aminomethyl", "molecule": "NCC(F)NC(=O)c1ccccc1", "product": "NCC(F)N[C]=O + [c]1ccccc1", "bond_dissociation_enthalpy_kcal_per_mol": 101.8}
{"substituent": "phenyl", "molecule": "O=C(NC(F)c1ccccc1)c1ccccc1", "product": "O=[C]NC(F)c1ccccc1 + [c]1ccccc1", "bond_dissociation_enthalpy_kcal_per_mol": 101.9}
{"substituent": "chloro", "molecule": "O=C(NC(F)Cl)c1ccccc1", "product": "O=[C]NC(F)Cl + [c]1ccccc1", "bond_dissociation_enthalpy_kcal_per_mol": 102.8}
{"substituent": "acetamido", "molecule": "CC(=O)NC(F)NC(=O)c1ccccc1", "product": "CC(=O)NC(F)N[C]=O + [c]1ccccc1", "bond_dissociation_enthalpy_kcal_per_mol": 103.0}
{"substituent": "hydroxy", "molecule": "O=C(NC(O)F)c1ccccc1", "product": "O=[C]NC(O)F + [c]1ccccc1", "bond_dissociation_enthalpy_kcal_per_mol": 103.1}
{"substituent": "trifluoromethyl", "molecule": "O=C(NC(F)C(F)(F)F)c1ccccc1", "product": "O=[C]NC(F)C(F)(F)F + [c]1ccccc1", "bond_dissociation_enthalpy_kcal_per_mol": 103.3}

**Deprotonation enthalpy**

{"substituent": "nitro", "molecule": "O=[N+]([O-])C1CCCCC1 (nitrocyclohexane)", "product": "O=[N+]([O-])[C-]1CCCCC1", "deprotonation_enthalpy_kcal_per_mol": 357.7}
{"substituent": "formyl", "molecule": "O=CC1CCCCC1 (formylcyclohexane)", "product": "O=C[C-]1CCCCC1", "deprotonation_enthalpy_kcal_per_mol": 363.7}
{"substituent": "acetyl", "molecule": "CC(=O)C1CCCCC1 (acetylcyclohexane)", "product": "CC(=O)[C-]1CCCCC1", "deprotonation_enthalpy_kcal_per_mol": 368.1}
{"substituent": "methylsulfonyl", "molecule": "CS(=O)(=O)C1CCCCC1 (methylsulfonylcyclohexane)", "product": "CS(=O)(=O)[C-]1CCCCC1", "deprotonation_enthalpy_kcal_per_mol": 369.2}
{"substituent": "methoxycarbonyl", "molecule": "COC(=O)C1CCCCC1 (methoxycarbonylcyclohexane)", "product": "COC(=O)[C-]1CCCCC1", "deprotonation_enthalpy_kcal_per_mol": 371.9}
{"substituent": "cyano", "molecule": "N#CC1CCCCC1 (cyanocyclohexane)", "product": "N#C[C-]1CCCCC1", "deprotonation_enthalpy_kcal_per_mol": 375.1}
{"substituent": "carbamoyl", "molecule": "NC(=O)C1CCCCC1 (carbamoylcyclohexane)", "product": "NC(=O)[C-]1CCCCC1", "deprotonation_enthalpy_kcal_per_mol": 375.4}
{"substituent": "methylsulfinyl", "molecule": "CS(=O)C1CCCCC1 (methylsulfinylcyclohexane)", "product": "CS(=O)[C-]1CCCCC1", "deprotonation_enthalpy_kcal_per_mol": 378.1}